**Calculated reaction thermochemistry (gas phase, 298.15 K, ±0.6 kcal/mol)**

reaction	type	ΔH (kcal/mol)	Gibbs energy of reaction (kcal/mol)	log10 K
CN(C)C=CF + hydrogen, [H][H] ⇌ CN(C)CCF	hydrogenation of the C=C bond	-27.4	-18.9	13.8
CN(C)C=CN + hydrogen, [H][H] ⇌ CN(C)CCN	hydrogenation of the C=C bond	-22.5	-13.6	10.0
CN(C)C=CP(=O)(O)O + hydrogen bromide, Br ⇌ CN(C)C(Br)CP(=O)(O)O	addition of hydrogen bromide to the C=C bond	-16.2	-4.0	2.9
CN(C)C=C[SiH3] + chlorine, ClCl ⇌ CN(C=C[SiH3])CCl + hydrogen chloride, Cl	chlorination of a saturated carbon	-32.7	-32.2	23.6
CN(C)C=C[Si](C)(C)C + water, O ⇌ CN(C)C(O)C[Si](C)(C)C	addition of water to the C=C bond	-7.9	4.2	-3.1
CN(C)C=Cc1ccc(F)cc1 + hydrogen bromide, Br ⇌ CN(C)CC(Br)c1ccc(F)cc1	addition of hydrogen bromide to the C=C bond	-8.3	2.8	-2.0
CN(C)C=Cc1ccc(N)cc1 + water, O ⇌ CN(C)CC(O)c1ccc(N)cc1	addition of water to the C=C bond	-5.3	6.4	-4.7
CN(C)C=Cc1ccc([N+](=O)[O-])cc1 + hydrogen bromide, Br ⇌ CN(C)C(Br)Cc1ccc([N+](=O)[O-])cc1	addition of hydrogen bromide to the C=C bond	-14.6	-3.3	2.4